## Conformers, calculated (isolated molecules, atoms numbered as in the SMILES, hydrogens last, ±0.004 eV)

### FC(F)(F)Oc1cc(C[C@@H]2CCC[C@@H]3C[C@H]3C2)c2cnncc2c1

| conformer | shape | relative energy (eV) |
| --- | --- | --- |
| 1 | F1-C2-O5-C6 -179°; C2-O5-C6-C7 177°; C7-C8-C9-C10 104°; C8-C9-C10-C11 -69° | 0.000 |
| 2 | F1-C2-O5-C6 -179°; C2-O5-C6-C7 179°; C7-C8-C9-C10 -105°; C8-C9-C10-C11 -177° | 0.003 |
| 3 | F1-C2-O5-C6 63°; C2-O5-C6-C7 92°; C7-C8-C9-C10 -103°; C8-C9-C10-C11 -176° | 0.013 |

### FC(F)(F)Oc1cc(C[C@@H]2CCC[C@H]3C[C@@H]3C2)c2cnncc2c1

| conformer | shape | relative energy (eV) |
| --- | --- | --- |
| 1 | F1-C2-O5-C6 -179°; C2-O5-C6-C7 177°; C7-C8-C9-C10 104°; C8-C9-C10-C11 -68° | 0.000 |
| 2 | F1-C2-O5-C6 -61°; C2-O5-C6-C7 -88°; C7-C8-C9-C10 103°; C8-C9-C10-C11 -67° | 0.010 |
| 3 | F1-C2-O5-C6 -178°; C2-O5-C6-C7 93°; C7-C8-C9-C10 -104°; C8-C9-C10-C11 -177° | 0.015 |
| 4 | F1-C2-O5-C6 -61°; C2-O5-C6-C7 86°; C7-C8-C9-C10 103°; C8-C9-C10-C11 -68° | 0.019 |
| 5 | F1-C2-O5-C6 60°; C2-O5-C6-C7 -91°; C7-C8-C9-C10 -103°; C8-C9-C10-C11 -174° | 0.021 |

### FC(F)(F)Oc1cc(C[C@@H]2CCC[C@H]3C[C@H]3C2)c2cnncc2c1

| conformer | shape | relative energy (eV) |
| --- | --- | --- |
| 1 | F1-C2-O5-C6 61°; C2-O5-C6-C7 179°; C7-C8-C9-C10 104°; C8-C9-C10-C11 -68° | 0.000 |
| 2 | F1-C2-O5-C6 62°; C2-O5-C6-C7 -2°; C7-C8-C9-C10 104°; C8-C9-C10-C11 -64° | 0.030 |
| 3 | F1-C2-O5-C6 59°; C2-O5-C6-C7 -90°; C7-C8-C9-C10 102°; C8-C9-C10-C11 -60° | 0.061 |
| 4 | F1-C2-O5-C6 62°; C2-O5-C6-C7 92°; C7-C8-C9-C10 103°; C8-C9-C10-C11 -58° | 0.068 |
| 5 | F1-C2-O5-C6 -59°; C2-O5-C6-C7 178°; C7-C8-C9-C10 89°; C8-C9-C10-C11 68° | 0.098 |

### FC(F)(F)Oc1cc(CNc2cnnc3c2OCC3)ncn1

| conformer | shape | relative energy (eV) |
| --- | --- | --- |
| 1 | F1-C2-O5-C6 62°; C2-O5-C6-C7 -180°; C7-C8-C9-N10 9°; C8-C9-N10-C11 82°; C9-N10-C11-C12 -16° | 0.000 |
| 2 | F1-C2-O5-C6 62°; C2-O5-C6-C7 -179°; C7-C8-C9-N10 -119°; C8-C9-N10-C11 62°; C9-N10-C11-C12 -148° | 0.003 |
| 3 | F1-C2-O5-C6 180°; C2-O5-C6-C7 180°; C7-C8-C9-N10 163°; C8-C9-N10-C11 168°; C9-N10-C11-C12 18° | 0.022 |
| 4 | F1-C2-O5-C6 63°; C2-O5-C6-C7 179°; C7-C8-C9-N10 -123°; C8-C9-N10-C11 64°; C9-N10-C11-C12 26° | 0.029 |
| 5 | F1-C2-O5-C6 62°; C2-O5-C6-C7 179°; C7-C8-C9-N10 149°; C8-C9-N10-C11 170°; C9-N10-C11-C12 -150° | 0.050 |

### FC(F)(F)Oc1cc(/N=C/c2ccccc2)n[nH]1

| conformer | shape | relative energy (eV) |
| --- | --- | --- |
| 1 | F1-C2-O5-C6 -176°; C2-O5-C6-C7 -70°; C7-C8-N9-C10 157°; N9-C10-C11-C12 -1° | 0.000 |
| 2 | F1-C2-O5-C6 -178°; C2-O5-C6-C7 -72°; C7-C8-N9-C10 -172°; N9-C10-C11-C12 179° | 0.005 |
| 3 | F1-C2-O5-C6 180°; C2-O5-C6-C7 1°; C7-C8-N9-C10 -158°; N9-C10-C11-C12 0° | 0.012 |

### FC(F)(F)Oc1cc(/N=C\c2ccccc2)n[nH]1

| conformer | shape | relative energy (eV) |
| --- | --- | --- |
| 1 | F1-C2-O5-C6 -177°; C2-O5-C6-C7 -70°; C7-C8-N9-C10 125°; N9-C10-C11-C12 154° | 0.000 |
| 2 | F1-C2-O5-C6 66°; C2-O5-C6-C7 -64°; C7-C8-N9-C10 120°; N9-C10-C11-C12 158° | 0.000 |
| 3 | F1-C2-O5-C6 -176°; C2-O5-C6-C7 -69°; C7-C8-N9-C10 118°; N9-C10-C11-C12 -23° | 0.001 |
| 4 | F1-C2-O5-C6 64°; C2-O5-C6-C7 -62°; C7-C8-N9-C10 67°; N9-C10-C11-C12 -151° | 0.002 |
| 5 | F1-C2-O5-C6 61°; C2-O5-C6-C7 -4°; C7-C8-N9-C10 124°; N9-C10-C11-C12 155° | 0.016 |